Computed electron affinities of radicals (gas phase, 298.15 K, from a machine-learned potential, ±0.5 kcal/mol)

radical,anion,electron affinity (kcal/mol)
[NH]C(=O)C1COC(O)C1,[NH-]C(=O)C1COC(O)C1,81.9
NC(=O)[C]1COC(O)C1,NC(=O)[C-]1COC(O)C1,39.7
NC(=O)C1COC([O])C1,NC(=O)C1COC([O-])C1,74.0
[S]c1cccnc1Cl,[S-]c1cccnc1Cl,65.4